# Calculated electron affinities of radicals (gas phase, 298.15 K, from a machine-learned potential, ±0.5 kcal/mol)

{"radical": "[NH]C(=O)c1coc(Cl)n1", "anion": "[NH-]C(=O)c1coc(Cl)n1", "electron_affinity_kcal_per_mol": 74.9}
{"radical": "[NH]C(=O)c1coc(F)n1", "anion": "[NH-]C(=O)c1coc(F)n1", "electron_affinity_kcal_per_mol": 74.8}
{"radical": "[NH]C(=O)c1coc(N)n1", "anion": "[NH-]C(=O)c1coc(N)n1", "electron_affinity_kcal_per_mol": 66.9}
{"radical": "[NH]c1nc(C(N)=O)co1", "anion": "[NH-]c1nc(C(N)=O)co1", "electron_affinity_kcal_per_mol": 55.9}
{"radical": "[NH]C(=O)c1coc(O)n1", "anion": "[NH-]C(=O)c1coc(O)n1", "electron_affinity_kcal_per_mol": 70.7}
{"radical": "NC(=O)c1coc([O])n1", "anion": "NC(=O)c1coc([O-])n1", "electron_affinity_kcal_per_mol": 68.9}
{"radical": "[NH]C(=O)c1coc([N+](=O)[O-])n1", "anion": "[NH-]C(=O)c1coc([N+](=O)[O-])n1", "electron_affinity_kcal_per_mol": 83.3}
{"radical": "[NH]C(=O)c1nc(Br)co1", "anion": "[NH-]C(=O)c1nc(Br)co1", "electron_affinity_kcal_per_mol": 79.7}
{"radical": "[NH]C(=O)c1nc(C(=O)O)co1", "anion": "[NH-]C(=O)c1nc(C(=O)O)co1", "electron_affinity_kcal_per_mol": 87.4}
{"radical": "NC(=O)c1nc(C([O])=O)co1", "anion": "NC(=O)c1nc(C(=O)[O-])co1", "electron_affinity_kcal_per_mol": 91.8}
{"radical": "[NH]C(=O)c1nc(C(F)(F)F)co1", "anion": "[NH-]C(=O)c1nc(C(F)(F)F)co1", "electron_affinity_kcal_per_mol": 82.7}
{"radical": "[NH]C(=O)c1nc(C=O)co1", "anion": "[NH-]C(=O)c1nc(C=O)co1", "electron_affinity_kcal_per_mol": 82.4}
{"radical": "[NH]C(=O)c1nc(Cc2ccccc2)co1", "anion": "[NH-]C(=O)c1nc(Cc2ccccc2)co1", "electron_affinity_kcal_per_mol": 75.0}
{"radical": "[NH]C(=O)c1nc(N)co1", "anion": "[NH-]C(=O)c1nc(N)co1", "electron_affinity_kcal_per_mol": 72.9}
{"radical": "[NH]c1coc(C(N)=O)n1", "anion": "[NH-]c1coc(C(N)=O)n1", "electron_affinity_kcal_per_mol": 41.7}